Isomers, calculated (gas phase, 298.15 K):

**C13H24N2O4 (±1.2 kJ/mol)**

isomer	enthalpy above the lowest of these (kJ/mol)
CCO[C@H]1[C@H](NO)[C@H]2C[C@H]2C[C@@H]1N(CCO)C(C)=O	0
CCO[C@H]1[C@H](NO)[C@@H]2C[C@@H]2C[C@@H]1N(CCO)C(C)=O	2
CCO[C@H]1[C@H](NO)[C@@H]2C[C@@H]2C[C@H]1N(CCO)C(C)=O	10
CCO[C@H]1[C@H](NO)[C@@H]2C[C@H]2C[C@@H]1N(CCO)C(C)=O	120

**C10H19F2NO3S3 (±1.2 kJ/mol)**

isomer	enthalpy above the lowest of these (kJ/mol)
CS[C@H]1C[C@H](S(N)(=O)=O)C[C@H]([C@H](C)CF)S[C@@H](F)O1	0
CS[C@H]1C[C@H](S(N)(=O)=O)C[C@H]([C@@H](C)CF)S[C@@H](F)O1	2
CS[C@H]1C[C@H](S(N)(=O)=O)C[C@@H]([C@H](C)CF)S[C@H](F)O1	5
CS[C@H]1C[C@H](S(N)(=O)=O)C[C@@H]([C@H](C)CF)S[C@@H](F)O1	9

**C16H21ClO (±3 kJ/mol)**

isomer	enthalpy above the lowest of these (kJ/mol)
CC[C@H]1CCC[C@@H](C(=O)Cc2cccc(Cl)c2)C1	0
C=C[C@H](OC/C=C/C(C)(C)C)c1ccc(Cl)cc1	173

**C12H15N (±1 kJ/mol)**

isomer	enthalpy above the lowest of these (kJ/mol)
C=C(C)[C@H]1N[C@@H]1c1ccc(C)cc1	0
C=C(C)[C@H]1N[C@H]1c1ccc(C)cc1	5

**C14H21NS (±3 kJ/mol)**

isomer	enthalpy above the lowest of these (kJ/mol)
CC(C)(C)[C@H]1CCc2cc(N)cc(S)c2C1	0
CNc1cc(C)cc(CSC2CCCC2)c1	67
c1[nH]cc2c1CC[C@H]1CCCCCC[C@H]1S2	87
c1ccc(CS[C@H]2CCCCCCN2)cc1	96
c1ccc(CS[C@H]2CCCCCNC2)cc1	113
N[C@]12CCC[C@@]1(CCCc1ccsc1)CC2	126

**C2H9NOSSi (±1.2 kJ/mol)**

isomer	enthalpy above the lowest of these (kJ/mol)
CSCO[SiH2]N	0
N[C@](O)([SiH3])CS	204

**C13H16N6OS (±4 kJ/mol)**

isomer	enthalpy above the lowest of these (kJ/mol)
NC(=O)N1CC[C@H](/C=C/c2cc(N)nc3ncsc23)NC1	0
CC(=O)N/C=C\N(N)c1ccc(N(C)c2ccsn2)cn1	189
CN(C)c1ccnnc1/N=C/[C@]1(C)CCc2nnoc2S1	398

**C9H16O2S (±0.9 kJ/mol)**

isomer	enthalpy above the lowest of these (kJ/mol)
COC(=O)[C@H]1CCCS[C@H](C)C1	0
COC(=O)[C@H]1CCCS[C@@H](C)C1	2